**Calculated conformers (isolated molecules, atoms numbered as in the SMILES, hydrogens last, from a machine-learned potential, ±0.4 kJ/mol)**

C#C[C@]1(CC)C[C@H]1/C(O)=C(/C(=O)O)c1cc[nH]n1

conformer	shape	relative energy (kJ/mol)
1	C2-C3-C4-C5 -64°; C6-C7-C8-O9 -1°; C7-C8-O9-H28 -180°; C8-C10-C11-O12 9°; C10-C11-O13-H29 4°; hydrogen bond O9-H···O12 1.56 Å; hydrogen bond O13-H···N18 1.73 Å	0.0
2	C2-C3-C4-C5 -62°; C6-C7-C8-O9 134°; C7-C8-O9-H28 180°; C8-C10-C11-O12 9°; C10-C11-O13-H29 4°; hydrogen bond O9-H···O12 1.59 Å; hydrogen bond O13-H···N18 1.75 Å	15.3
3	C2-C3-C4-C5 60°; C6-C7-C8-O9 0°; C7-C8-O9-H28 179°; C8-C10-C11-O12 0°; C10-C11-O13-H29 180°; hydrogen bond O9-H···O12 1.63 Å	17.5

C#C[C@]1(CC)C[C@@H]1/C(O)=C(/C(=O)O)c1cc[nH]n1

conformer	shape	relative energy (kJ/mol)
1	C2-C3-C4-C5 -65°; C6-C7-C8-O9 38°; C7-C8-O9-H28 179°; C8-C10-C11-O12 8°; C10-C11-O13-H29 5°; hydrogen bond O9-H···O12 1.57 Å; hydrogen bond O13-H···N18 1.71 Å	0.0
2	C2-C3-C4-C5 63°; C6-C7-C8-O9 1°; C7-C8-O9-H28 -176°; C8-C10-C11-O12 12°; C10-C11-O13-H29 8°; hydrogen bond O9-H···O12 1.59 Å; hydrogen bond O13-H···N18 1.82 Å	0.5
3	C2-C3-C4-C5 62°; C6-C7-C8-O9 6°; C7-C8-O9-H28 -177°; C8-C10-C11-O12 0°; C10-C11-O13-H29 -180°; hydrogen bond O9-H···O12 1.64 Å	1.5
4	C2-C3-C4-C5 -63°; C6-C7-C8-O9 -4°; C7-C8-O9-H28 -179°; C8-C10-C11-O12 -1°; C10-C11-O13-H29 179°; hydrogen bond O9-H···O12 1.64 Å	5.1
5	C2-C3-C4-C5 177°; C6-C7-C8-O9 -140°; C7-C8-O9-H28 179°; C8-C10-C11-O12 -10°; C10-C11-O13-H29 -4°; hydrogen bond O9-H···O12 1.60 Å; hydrogen bond O13-H···N18 1.76 Å	11.0

C#C[C@]1(CC)C[C@@H]1/C(O)=C(\C(=O)O)c1cc[nH]n1

conformer	shape	relative energy (kJ/mol)
1	C2-C3-C4-C5 174°; C6-C7-C8-O9 14°; C7-C8-O9-H28 -176°; C8-C10-C11-O12 -4°; C10-C11-O13-H29 -179°; hydrogen bond O9-H···N18 1.65 Å	0.0
2	C2-C3-C4-C5 63°; C6-C7-C8-O9 -137°; C7-C8-O9-H28 179°; C8-C10-C11-O12 -147°; C10-C11-O13-H29 -180°; hydrogen bond O9-H···N18 1.71 Å	6.1
3	C2-C3-C4-C5 -64°; C6-C7-C8-O9 18°; C7-C8-O9-H28 179°; C8-C10-C11-O12 -132°; C10-C11-O13-H29 8°; hydrogen bond O9-H···N18 1.73 Å	6.5
4	C2-C3-C4-C5 -61°; C6-C7-C8-O9 -137°; C7-C8-O9-H28 178°; C8-C10-C11-O12 -148°; C10-C11-O13-H29 -180°; hydrogen bond O9-H···N18 1.71 Å	7.4

O=C(Oc1ccccn1)[C@](O)([C@H]1CCS1)C(F)(F)F

conformer	shape	relative energy (kJ/mol)
1	O1-C2-O3-C4 2°; C2-O3-C4-C5 -67°; O1-C2-C10-O11 -6°; C2-C10-O11-H24 7°; C2-C10-C12-C13 -57°; hydrogen bond O11-H···O1 2.00 Å	0.0
2	O1-C2-O3-C4 5°; C2-O3-C4-C5 77°; O1-C2-C10-O11 -2°; C2-C10-O11-H24 8°; C2-C10-C12-C13 -65°; hydrogen bond O11-H···O1 1.98 Å	3.8
3	O1-C2-O3-C4 4°; C2-O3-C4-C5 -98°; O1-C2-C10-O11 -4°; C2-C10-O11-H24 11°; C2-C10-C12-C13 61°; hydrogen bond O11-H···O1 2.02 Å	4.4
4	O1-C2-O3-C4 8°; C2-O3-C4-C5 -104°; O1-C2-C10-O11 -2°; C2-C10-O11-H24 10°; C2-C10-C12-C13 61°; hydrogen bond O11-H···O1 2.01 Å	4.4
5	O1-C2-O3-C4 -7°; C2-O3-C4-C5 103°; O1-C2-C10-O11 -166°; C2-C10-O11-H24 -156°; C2-C10-C12-C13 62°	5.5

O=C(Oc1ccccn1)[C@](O)([C@@H]1CCS1)C(F)(F)F

conformer	shape	relative energy (kJ/mol)
1	O1-C2-O3-C4 -1°; C2-O3-C4-C5 -81°; O1-C2-C10-O11 -8°; C2-C10-O11-H24 7°; C2-C10-C12-C13 155°; hydrogen bond O11-H···O1 2.01 Å	0.0
2	O1-C2-O3-C4 -3°; C2-O3-C4-C5 102°; O1-C2-C10-O11 -8°; C2-C10-O11-H24 8°; C2-C10-C12-C13 155°; hydrogen bond O11-H···O1 2.01 Å	1.0
3	O1-C2-O3-C4 2°; C2-O3-C4-C5 -100°; O1-C2-C10-O11 4°; C2-C10-O11-H24 -7°; C2-C10-C12-C13 163°; hydrogen bond O11-H···O1 2.01 Å	3.2
4	O1-C2-O3-C4 1°; C2-O3-C4-C5 -87°; O1-C2-C10-O11 5°; C2-C10-O11-H24 -9°; C2-C10-C12-C13 162°; hydrogen bond O11-H···O1 2.01 Å	3.5
5	O1-C2-O3-C4 7°; C2-O3-C4-C5 -109°; O1-C2-C10-O11 16°; C2-C10-O11-H24 -8°; C2-C10-C12-C13 52°; hydrogen bond O11-H···O1 1.99 Å	8.3

CC(=O)N[C@H]1C=C1[S@@](C)=O

conformer	shape	relative energy (kJ/mol)
1	C1-C2-N4-C5 178°; C2-N4-C5-C6 -122°; C6-C7-S8-C9 -141°	0.0
2	C1-C2-N4-C5 -177°; C2-N4-C5-C6 -129°; C6-C7-S8-C9 -141°	0.1
3	C1-C2-N4-C5 176°; C2-N4-C5-C6 90°; C6-C7-S8-C9 8°	9.0
4	C1-C2-N4-C5 -176°; C2-N4-C5-C6 -150°; C6-C7-S8-C9 148°	11.5

19
CC(=O)N[C@H]1C=C1[S@@](C)=O conformer 1, 0.0 kJ/mol
C 2.747 0.250 1.510
C 1.344 0.324 0.965
O 0.392 -0.161 1.554
N 1.206 0.938 -0.241
C -0.079 1.029 -0.878
C -0.286 0.447 -2.241
C -0.778 -0.233 -1.251
S -1.528 -1.704 -0.660
C -2.637 -0.863 0.476
O -2.336 -2.278 -1.754
H 3.454 0.856 0.947
H 3.068 -0.789 1.483
H 2.736 0.571 2.548
H 2.012 1.340 -0.685
H -0.668 1.879 -0.549
H -0.119 0.570 -3.293
H -3.212 -1.645 0.966
H -2.025 -0.321 1.194
H -3.293 -0.207 -0.092

19
CC(=O)N[C@H]1C=C1[S@@](C)=O conformer 2, 0.1 kJ/mol
C 2.540 0.099 1.897
C 1.405 0.284 0.924
O 0.528 1.115 1.096
N 1.420 -0.524 -0.170
C 0.419 -0.383 -1.191
C -0.346 -1.576 -1.668
C -0.986 -0.771 -0.876
S -2.403 -0.422 0.096
C -2.462 1.318 -0.349
O -3.562 -1.100 -0.517
H 3.054 -0.851 1.772
H 3.255 0.908 1.752
H 2.147 0.175 2.906
H 2.168 -1.183 -0.289
H 0.594 0.460 -1.851
H -0.322 -2.461 -2.274
H -1.529 1.773 -0.020
H -2.609 1.403 -1.423
H -3.311 1.737 0.185

19
CC(=O)N[C@H]1C=C1[S@@](C)=O conformer 3, 9.0 kJ/mol
C 2.795 1.611 1.017
C 2.105 1.059 -0.205
O 2.700 0.816 -1.240
N 0.764 0.861 -0.087
C -0.019 0.419 -1.202
C -0.208 -1.051 -1.447
C -1.206 -0.419 -0.902
S -2.713 -0.278 -0.018
C -2.811 -2.009 0.445
O -2.365 0.493 1.199
H 3.069 2.646 0.820
H 3.709 1.049 1.184
H 2.172 1.575 1.908
H 0.285 1.076 0.771
H -0.013 1.103 -2.042
H 0.248 -1.954 -1.806
H -2.879 -2.609 -0.462
H -1.925 -2.262 1.022
H -3.710 -2.124 1.044

19
CC(=O)N[C@H]1C=C1[S@@](C)=O conformer 4, 11.5 kJ/mol
C 2.737 1.076 0.241
C 1.249 0.926 0.437
O 0.757 0.716 1.532
N 0.489 1.019 -0.688
C -0.948 0.978 -0.636
C -1.694 0.423 -1.805
C -1.669 -0.332 -0.748
S -2.322 -1.729 0.118
C -0.772 -2.141 0.921
O -3.222 -1.196 1.159
H 3.092 1.874 0.888
H 3.220 0.154 0.554
H 3.014 1.294 -0.788
H 0.934 1.246 -1.559
H -1.380 1.768 -0.033
H -2.024 0.609 -2.810
H -0.433 -1.277 1.490
H -0.046 -2.420 0.158
H -0.983 -2.989 1.568